Effects of one substituent (computed, gas phase, 298.15 K, ±1.9 kJ/mol):

Bond dissociation enthalpy

substituent	molecule	product	bond dissociation enthalpy (kJ/mol)
cyano	N#Cc1c[nH]c(CO)n1	N#Cc1[c][nH]c(CO)n1 + [H]	510
mercapto	OCc1nc(S)c[nH]1	OCc1nc(S)[c][nH]1 + [H]	504
chloro	OCc1nc(Cl)c[nH]1	OCc1nc(Cl)[c][nH]1 + [H]	511
acetoxy	CC(=O)Oc1c[nH]c(CO)n1	CC(=O)Oc1[c][nH]c(CO)n1 + [H]	509
ethyl	CCc1c[nH]c(CO)n1	CCc1[c][nH]c(CO)n1 + [H]	503
nitro	O=[N+]([O-])c1c[nH]c(CO)n1	O=[N+]([O-])c1[c][nH]c(CO)n1 + [H]	514
trifluoromethyl	OCc1nc(C(F)(F)F)c[nH]1	OCc1nc(C(F)(F)F)[c][nH]1 + [H]	510
phenyl	OCc1nc(-c2ccccc2)c[nH]1	OCc1nc(-c2ccccc2)[c][nH]1 + [H]	501
tert-butyl	CC(C)(C)c1c[nH]c(CO)n1	CC(C)(C)c1[c][nH]c(CO)n1 + [H]	502
hydroxymethyl	OCc1c[nH]c(CO)n1	OCc1[c][nH]c(CO)n1 + [H]	505
ethynyl	C#Cc1c[nH]c(CO)n1	C#Cc1[c][nH]c(CO)n1 + [H]	506
hydroxy	OCc1nc(O)c[nH]1	OCc1nc(O)[c][nH]1 + [H]	494
benzyl	OCc1nc(Cc2ccccc2)c[nH]1	OCc1nc(Cc2ccccc2)[c][nH]1 + [H]	505
methoxycarbonyl	COC(=O)c1c[nH]c(CO)n1	COC(=O)c1[c][nH]c(CO)n1 + [H]	509
fluoro	OCc1nc(F)c[nH]1	OCc1nc(F)[c][nH]1 + [H]	513
H	OCc1ncc[nH]1	OCc1nc[c][nH]1 + [H]	503
methoxy	COc1c[nH]c(CO)n1	COc1[c][nH]c(CO)n1 + [H]	492
isopropyl	CC(C)c1c[nH]c(CO)n1	CC(C)c1[c][nH]c(CO)n1 + [H]	502
amino	Nc1c[nH]c(CO)n1	Nc1[c][nH]c(CO)n1 + [H]	469
methyl	Cc1c[nH]c(CO)n1	Cc1[c][nH]c(CO)n1 + [H]	503
carbamoyl	NC(=O)c1c[nH]c(CO)n1	NC(=O)c1[c][nH]c(CO)n1 + [H]	511
dimethylamino	CN(C)c1c[nH]c(CO)n1	CN(C)c1[c][nH]c(CO)n1 + [H]	455
acetamido	CC(=O)Nc1c[nH]c(CO)n1	CC(=O)Nc1[c][nH]c(CO)n1 + [H]	512
acetyl	CC(=O)c1c[nH]c(CO)n1	CC(=O)c1[c][nH]c(CO)n1 + [H]	509
formyl	O=Cc1c[nH]c(CO)n1	O=Cc1[c][nH]c(CO)n1 + [H]	509
methylthio	CSc1c[nH]c(CO)n1	CSc1[c][nH]c(CO)n1 + [H]	507
bromo	OCc1nc(Br)c[nH]1	OCc1nc(Br)[c][nH]1 + [H]	511
vinyl	C=Cc1c[nH]c(CO)n1	C=Cc1[c][nH]c(CO)n1 + [H]	503
carboxy	O=C(O)c1c[nH]c(CO)n1	O=C(O)c1[c][nH]c(CO)n1 + [H]	513
methylsulfonyl	CS(=O)(=O)c1c[nH]c(CO)n1	CS(=O)(=O)c1[c][nH]c(CO)n1 + [H]	514
aminomethyl	NCc1c[nH]c(CO)n1	NCc1[c][nH]c(CO)n1 + [H]	503
cyclopropyl	OCc1nc(C2CC2)c[nH]1	OCc1nc(C2CC2)[c][nH]1 + [H]	504

substituent	molecule	product	bond dissociation enthalpy (kJ/mol)
carboxy	CCCCCC(=O)O	[CH2]C + [CH2]CCC(=O)O	371
vinyl	C=CCCCCC	[CH2]CCC=C + [CH2]C	370
ethyl	CCCCCCC	[CH2]C + [CH2]CCCC	370
tert-butyl	CCCCCC(C)(C)C	[CH2]C + [CH2]CCC(C)(C)C	370
isopropyl	CCCCCC(C)C	[CH2]C + [CH2]CCC(C)C	370
methylsulfonyl	CCCCCS(C)(=O)=O	[CH2]C + [CH2]CCS(C)(=O)=O	372
chloro	CCCCCCl	[CH2]C + [CH2]CCCl	372
acetamido	CCCCCNC(C)=O	[CH2]C + [CH2]CCNC(C)=O	370
carbamoyl	CCCCCC(N)=O	[CH2]C + [CH2]CCC(N)=O	372
nitro	CCCCC[N+](=O)[O-]	[CH2]C + [CH2]CC[N+](=O)[O-]	373
ethynyl	C#CCCCCC	C#CCC[CH2] + [CH2]C	371
cyclopropyl	CCCCCC1CC1	[CH2]C + [CH2]CCC1CC1	370
acetoxy	CCCCCOC(C)=O	[CH2]C + [CH2]CCOC(C)=O	371
trifluoromethyl	CCCCCC(F)(F)F	[CH2]C + [CH2]CCC(F)(F)F	372
cyano	CCCCCC#N	[CH2]C + [CH2]CCC#N	372
methoxycarbonyl	CCCCCC(=O)OC	[CH2]C + [CH2]CCC(=O)OC	371
formyl	CCCCCC=O	[CH2]C + [CH2]CCC=O	370
methoxy	CCCCCOC	[CH2]C + [CH2]CCOC	371
bromo	CCCCCBr	[CH2]C + [CH2]CCBr	372
mercapto	CCCCCS	[CH2]C + [CH2]CCS	370
dimethylamino	CCCCCN(C)C	[CH2]C + [CH2]CCN(C)C	369
acetyl	CCCCCC(C)=O	[CH2]C + [CH2]CCC(C)=O	371
H	CCCCC	[CH2]C + [CH2]CC	370
fluoro	CCCCCF	[CH2]C + [CH2]CCF	371
methylthio	CCCCCSC	[CH2]C + [CH2]CCSC	370

Proton affinity

substituent	molecule	product	proton affinity (kJ/mol)
fluoro	N#CCC(=S)OCF	N#CCC(=[SH+])OCF	788
chloromethyl	N#CCC(=S)OCCCl	N#CCC(=[SH+])OCCCl	809
chloro	N#CCC(=S)OCCl	N#CCC(=[SH+])OCCl	792
methylthio	CSCOC(=S)CC#N	CSCOC(=[SH+])CC#N	824
tert-butyl	CC(C)(C)COC(=S)CC#N	CC(C)(C)COC(=[SH+])CC#N	830
hydroxy	N#CCC(=S)OCO	N#CCC(=[SH+])OCO	809
oxiranyl	N#CCC(=S)OCC1CO1	N#CCC(=[SH+])OCC1CO1	823
vinyl	C=CCOC(=S)CC#N	C=CCOC(=[SH+])CC#N	825
H	COC(=S)CC#N	COC(=[SH+])CC#N	811
ethyl	CCCOC(=S)CC#N	CCCOC(=[SH+])CC#N	825